**Vibrations (computed, isolated molecules, harmonic)**

**CC(C)c1ccc2ccc(C=O)nc2c1, C13H13NO**

Frequencies (harmonic, cm-1): 36, 74, 91, 133, 159, 192, 212, 232, 254, 264, 292, 363, 364, 423, 428, 431, 493, 559, 607, 618, 634, 687, 707, 773, 799, 799, 816, 869, 898, 914, 934, 967, 974, 977, 984, 1002, 1021, 1063, 1128, 1138, 1163, 1175, 1215, 1230, 1258, 1292, 1330, 1348, 1351, 1364, 1390, 1403, 1420, 1424, 1471, 1482, 1493, 1498, 1510, 1516, 1548, 1608, 1638, 1672, 1759, 2981, 3033, 3035, 3042, 3106, 3111, 3118, 3120, 3173, 3182, 3188, 3191, 3219
Zero-point energy: 600.3 kJ/mol
Entropy at 298.15 K (vibrations below 60 cm^-1 counted as 60): 472.9 J/(mol K)
Rotational constants (GHz): 1.695, 0.293, 0.264

**CC(C)c1ccc2ccc(CN)cc2n1, C13H16N2**

Frequencies (harmonic, cm-1): 23, 43, 82, 100, 140, 195, 196, 232, 237, 263, 287, 310, 346, 364, 402, 432, 464, 482, 519, 545, 630, 641, 685, 708, 762, 789, 802, 820, 850, 864, 903, 915, 934, 962, 967, 978, 981, 991, 1002, 1070, 1112, 1138, 1142, 1158, 1168, 1175, 1207, 1224, 1234, 1272, 1302, 1329, 1349, 1365, 1396, 1398, 1411, 1414, 1426, 1470, 1485, 1491, 1499, 1507, 1515, 1521, 1550, 1607, 1646, 1658, 1677, 3003, 3034, 3036, 3040, 3059, 3110, 3112, 3122, 3126, 3173, 3175, 3184, 3195, 3201, 3500, 3590
Zero-point energy: 696.4 kJ/mol
Entropy at 298.15 K (vibrations below 60 cm^-1 counted as 60): 488.6 J/(mol K)
Rotational constants (GHz): 1.307, 0.320, 0.276